**Conformers (computed, isolated molecules, atoms numbered as in the SMILES, hydrogens last, from a machine-learned potential, ±0.1 kcal/mol)**

C#C[C@@H]1NC(=O)[C@@H]1S

{"conformer": "1", "shape": "C5-C7-S8-H13 -49°", "delta_e_kcal_per_mol": 0.00}
{"conformer": "2", "shape": "C5-C7-S8-H13 60°", "delta_e_kcal_per_mol": 0.81}
{"conformer": "3", "shape": "C5-C7-S8-H13 -172°", "delta_e_kcal_per_mol": 1.44}

C#C[C@@H]1NC(=O)[C@H]1S

{"conformer": "1", "shape": "C5-C7-S8-H13 38°", "delta_e_kcal_per_mol": 0.00}
{"conformer": "2", "shape": "C5-C7-S8-H13 -41°", "delta_e_kcal_per_mol": 0.15}
{"conformer": "3", "shape": "C5-C7-S8-H13 -178°", "delta_e_kcal_per_mol": 0.55}